Geometry and vibrations (calculated, isolated molecules, Å, at the energy minimum):

C#CCC(C)(C)Nc1nnns1, C7H10N4S

22
C#CCC(C)(C)Nc1nnns1 C7H10N4S
C 2.141 -0.814 -2.149
C 1.759 -0.710 -1.010
C 1.251 -0.558 0.350
C 0.237 0.597 0.481
C 0.897 1.925 0.141
C -0.308 0.635 1.903
N -0.863 0.439 -0.486
C -1.614 -0.681 -0.594
N -1.654 -1.644 0.307
N -2.527 -2.612 -0.053
N -3.143 -2.461 -1.153
S -2.675 -1.006 -1.903
H 2.495 -0.929 -3.143
H 2.079 -0.365 1.035
H 0.773 -1.486 0.665
H 1.713 2.120 0.835
H 1.308 1.911 -0.869
H 0.174 2.736 0.224
H 0.514 0.796 2.600
H -0.807 -0.296 2.156
H -1.015 1.457 2.007
H -0.735 0.946 -1.345

Harmonic vibrations (cm^-1): 37, 54, 116, 140, 155, 225, 259, 266, 275, 297, 335, 357, 378, 395, 432, 482, 566, 576, 601, 641, 661, 662, 684, 796, 822, 902, 923, 941, 959, 980, 1018, 1044, 1104, 1176, 1193, 1234, 1275, 1306, 1326, 1354, 1406, 1425, 1476, 1491, 1500, 1506, 1510, 1530, 1554, 2173, 3039, 3047, 3055, 3106, 3118, 3122, 3132, 3154, 3460, 3622
Zero-point energy: 444.8 kJ/mol
Entropy at 298.15 K (vibrations below 60 cm^-1 counted as 60): 454.7 J/(mol K)
Rotational constants (GHz): 1.321, 0.590, 0.521

C=C[C@@](N)(C#N)CC(=C)C, C8H12N2

22
C=C[C@@](N)(C#N)CC(=C)C C8H12N2
C 0.172 1.116 -3.047
C 0.712 0.308 -2.139
C -0.005 -0.177 -0.899
N -1.422 0.128 -0.962
C 0.240 -1.640 -0.801
N 0.406 -2.784 -0.740
C 0.606 0.543 0.330
C 0.018 0.136 1.657
C -1.020 0.805 2.169
C 0.659 -1.014 2.378
H 0.750 1.443 -3.898
H -0.843 1.470 -2.950
H 1.734 -0.035 -2.242
H -1.864 -0.129 -0.088
H -1.864 -0.400 -1.704
H 0.433 1.603 0.149
H 1.683 0.367 0.324
H -1.452 0.523 3.119
H -1.449 1.655 1.654
H 0.144 -1.221 3.314
H 0.659 -1.919 1.773
H 1.701 -0.779 2.603

Harmonic vibrations (cm^-1): 45, 87, 121, 137, 177, 187, 211, 276, 317, 337, 356, 418, 439, 484, 498, 568, 622, 681, 703, 776, 842, 889, 921, 934, 961, 976, 1007, 1009, 1020, 1062, 1073, 1102, 1211, 1266, 1305, 1316, 1330, 1372, 1421, 1445, 1451, 1478, 1493, 1506, 1648, 1693, 1697, 2270, 3035, 3052, 3104, 3114, 3134, 3141, 3159, 3172, 3232, 3258, 3499, 3588
Zero-point energy: 488.2 kJ/mol
Entropy at 298.15 K (vibrations below 60 cm^-1 counted as 60): 430.0 J/(mol K)
Rotational constants (GHz): 1.891, 1.017, 0.808

c1ccc(CN[C@@H]2C[C@H]3CNCC[C@@H]32)cc1, C14H20N2

36
c1ccc(CN[C@@H]2C[C@H]3CNCC[C@@H]32)cc1 C14H20N2
C 0.540 -4.753 1.884
C 0.585 -4.116 0.646
C 0.454 -2.736 0.566
C 0.278 -1.972 1.721
C 0.146 -0.477 1.627
N -0.886 -0.099 0.669
C -1.051 1.340 0.576
C -2.160 1.704 -0.455
C -1.053 1.687 -1.532
C -0.803 2.564 -2.736
N 0.588 2.356 -3.171
C 1.594 2.479 -2.110
C 1.354 1.653 -0.826
C -0.057 1.995 -0.417
C 0.229 -2.618 2.954
C 0.362 -4.001 3.038
H 0.642 -5.828 1.946
H 0.722 -4.697 -0.255
H 0.475 -2.238 -0.394
H 1.088 -0.043 1.282
H -0.041 -0.064 2.628
H -1.763 -0.523 0.950
H -1.122 1.815 1.563
H -2.544 2.707 -0.268
H -2.988 1.004 -0.556
H -0.907 0.645 -1.826
H -0.929 3.619 -2.478
H -1.455 2.349 -3.583
H 0.658 1.433 -3.584
H 2.560 2.229 -2.549
H 1.636 3.535 -1.828
H 1.441 0.584 -1.037
H 2.109 1.917 -0.080
H -0.110 3.074 -0.221
H 0.087 -2.034 3.854
H 0.322 -4.488 4.002

Harmonic vibrations (cm^-1): 17, 24, 61, 102, 127, 169, 237, 242, 275, 291, 334, 344, 408, 411, 424, 466, 494, 535, 568, 615, 628, 703, 712, 751, 764, 786, 816, 828, 854, 862, 890, 903, 928, 941, 955, 976, 989, 990, 1005, 1011, 1019, 1024, 1049, 1076, 1100, 1116, 1121, 1136, 1161, 1172, 1174, 1190, 1195, 1203, 1216, 1237, 1242, 1267, 1270, 1279, 1299, 1315, 1329, 1334, 1352, 1359, 1374, 1382, 1394, 1414, 1419, 1473, 1483, 1487, 1492, 1496, 1499, 1506, 1517, 1533, 1634, 1655, 2960, 2969, 2995, 3021, 3022, 3024, 3044, 3057, 3058, 3072, 3085, 3090, 3118, 3170, 3179, 3188, 3196, 3206, 3501, 3510
Zero-point energy: 842.8 kJ/mol
Entropy at 298.15 K (vibrations below 60 cm^-1 counted as 60): 488.6 J/(mol K)
Rotational constants (GHz): 1.222, 0.237, 0.223